## Bonds broken and formed (computed, isolated molecules, 298.15 K, bond dissociation enthalpies in kJ/mol, machine-learned potential, ±2 kJ/mol)

CS(=O)(=O)CC(CN)CN + Br (hydrogen bromide) → CS(=O)(=O)CBr + NCCCN; broken C-C in CS(=O)(=O)CC(CN)CN 390, Br-H in Br (hydrogen bromide) 365; formed C-Br in CS(=O)(=O)CBr 288, C-H in NCCCN 418; ΔH 755 - 706 = 49 kJ/mol

CS(=O)C(CN)CCF + CCl (chloromethane) → C (methane) + CS(=O)C(Cl)(CN)CCF; broken H-C in CS(=O)C(CN)CCF 405, C-Cl in CCl (chloromethane) 350; formed H-C in C (methane) 438, C-Cl in CS(=O)C(Cl)(CN)CCF 334; ΔH 755 - 772 = -17 kJ/mol